Computed conformers (gas phase, atoms numbered as in the SMILES, hydrogens last, machine-learned potential, ±0.004 eV)

**c1cc2c(cn1)[C@@H]1CCCC[C@H]1S2**

| conformer | shape | ΔE (eV) |
| --- | --- | --- |
| 1 | C4 on C7 equatorial; S13 on C12 equatorial | 0.000 |
| 2 | differs in other angles | 0.231 |

**c1cc2c(cn1)[C@@H]1CCCC[C@H]21**

| conformer | shape | ΔE (eV) |
| --- | --- | --- |
| 1 | differs in other angles | 0.000 |
| 2 | differs in other angles | 0.022 |

**c1cc2c(cn1)[C@@H]1CCNC[C@H]1CC2**

| conformer | shape | ΔE (eV) |
| --- | --- | --- |
| 1 | C4 on C7 equatorial; C13 on C12 equatorial | 0.000 |
| 2 | C4 on C7 equatorial; C13 on C12 equatorial | 0.026 |
| 3 | differs in other angles | 0.239 |
| 4 | differs in other angles | 0.247 |

**c1cc2c(cn1)[C@@H]1CCSC[C@@H]1CO2**

| conformer | shape | ΔE (eV) |
| --- | --- | --- |
| 1 | C4 on C7 equatorial; C13 on C12 axial | 0.000 |
| 2 | C4 on C7 axial; C13 on C12 equatorial | 0.018 |
| 3 | differs in other angles | 0.170 |
| 4 | differs in other angles | 0.223 |